Conformers, calculated (isolated molecules, atoms numbered as in the SMILES, hydrogens last, ±0.4 kJ/mol)

Fc1ccc(CCBr)cc1

{"conformer": "1", "shape": "C4-C5-C6-C7 -89°; C5-C6-C7-Br8 -180°", "energy_above_the_lowest_kj_per_mol": 0.0}
{"conformer": "2", "shape": "C4-C5-C6-C7 -79°; C5-C6-C7-Br8 -67°", "energy_above_the_lowest_kj_per_mol": 1.6}

C[S@](=O)[C@H](CCCl)C(=O)O

{"conformer": "1", "shape": "C1-S2-C4-C5 180°; S2-C4-C5-C6 169°; C4-C5-C6-Cl7 -67°; S2-C4-C8-O9 -142°; C4-C8-O10-H19 -10°; hydrogen bond O10-H···O3 1.71 Å", "energy_above_the_lowest_kj_per_mol": 0.0}
{"conformer": "2", "shape": "C1-S2-C4-C5 179°; S2-C4-C5-C6 59°; C4-C5-C6-Cl7 58°; S2-C4-C8-O9 -141°; C4-C8-O10-H19 -10°; hydrogen bond O10-H···O3 1.71 Å", "energy_above_the_lowest_kj_per_mol": 0.7}
{"conformer": "3", "shape": "C1-S2-C4-C5 180°; S2-C4-C5-C6 178°; C4-C5-C6-Cl7 -177°; S2-C4-C8-O9 -139°; C4-C8-O10-H19 -11°; hydrogen bond O10-H···O3 1.72 Å", "energy_above_the_lowest_kj_per_mol": 3.9}
{"conformer": "4", "shape": "C1-S2-C4-C5 -79°; S2-C4-C5-C6 152°; C4-C5-C6-Cl7 -66°; S2-C4-C8-O9 141°; C4-C8-O10-H19 14°; hydrogen bond O10-H···O3 1.70 Å", "energy_above_the_lowest_kj_per_mol": 4.0}
{"conformer": "5", "shape": "C1-S2-C4-C5 -171°; S2-C4-C5-C6 -69°; C4-C5-C6-Cl7 -180°; S2-C4-C8-O9 -150°; C4-C8-O10-H19 -5°; hydrogen bond O10-H···O3 1.68 Å", "energy_above_the_lowest_kj_per_mol": 8.3}

C[C@H]1O[C@H]2COC[C@]2(C(F)(F)F)C[C@H]1S(C)(=O)=O

{"conformer": "1", "shape": "C7-C8-C9-F10 48°; C13-C14-S15-C16 -68°", "energy_above_the_lowest_kj_per_mol": 0.0}
{"conformer": "2", "shape": "C7-C8-C9-F10 -69°; C13-C14-S15-C16 55°", "energy_above_the_lowest_kj_per_mol": 0.9}
{"conformer": "3", "shape": "C7-C8-C9-F10 47°; C13-C14-S15-C16 -177°", "energy_above_the_lowest_kj_per_mol": 2.2}
{"conformer": "4", "shape": "C7-C8-C9-F10 -95°; C13-C14-S15-C16 83°; C1 on C2 equatorial; C5 on C4 equatorial; C7 on C8 equatorial; C9 on C8 axial; S15 on C14 axial", "energy_above_the_lowest_kj_per_mol": 3.0}
{"conformer": "5", "shape": "C7-C8-C9-F10 167°; C13-C14-S15-C16 -133°; C1 on C2 equatorial; C5 on C4 equatorial; C7 on C8 equatorial; C9 on C8 axial; S15 on C14 axial", "energy_above_the_lowest_kj_per_mol": 4.9}

CP(C)[C@](N)(O)CC(=O)O

{"conformer": "1", "shape": "C1-P2-C4-N5 180°; P2-C4-N5-H17 -55°; P2-C4-O6-H19 175°; P2-C4-C7-C8 176°; C4-C7-C8-O9 -7°; hydrogen bond O6-H···O9 2.11 Å", "energy_above_the_lowest_kj_per_mol": 0.0}
{"conformer": "2", "shape": "C1-P2-C4-N5 -50°; P2-C4-N5-H17 -62°; P2-C4-O6-H19 -74°; P2-C4-C7-C8 61°; C4-C7-C8-O9 42°; hydrogen bond O6-H···O9 1.95 Å", "energy_above_the_lowest_kj_per_mol": 2.3}
{"conformer": "3", "shape": "C1-P2-C4-N5 -78°; P2-C4-N5-H17 -172°; P2-C4-O6-H19 -90°; P2-C4-C7-C8 72°; C4-C7-C8-O9 41°; hydrogen bond O6-H···O9 1.93 Å", "energy_above_the_lowest_kj_per_mol": 5.7}
{"conformer": "4", "shape": "C1-P2-C4-N5 -57°; P2-C4-N5-H17 178°; P2-C4-O6-H19 -66°; P2-C4-C7-C8 47°; C4-C7-C8-O9 -119°", "energy_above_the_lowest_kj_per_mol": 8.0}

NNc1ncn(C#C[C@H](Nc2nnns2)c2ccc(NO)cc2)n1

{"conformer": "1", "shape": "H25-N1-N2-C3 -84°; N1-N2-C3-N4 -164°; C8-C9-N10-C11 65°; C9-N10-C11-N12 16°; C8-C9-C16-C17 19°", "energy_above_the_lowest_kj_per_mol": 0.0}
{"conformer": "2", "shape": "H25-N1-N2-C3 84°; N1-N2-C3-N4 164°; C8-C9-N10-C11 -63°; C9-N10-C11-N12 152°; C8-C9-C16-C17 -9°", "energy_above_the_lowest_kj_per_mol": 1.4}
{"conformer": "3", "shape": "H25-N1-N2-C3 -31°; N1-N2-C3-N4 164°; C8-C9-N10-C11 172°; C9-N10-C11-N12 -158°; C8-C9-C16-C17 -105°", "energy_above_the_lowest_kj_per_mol": 2.4}
{"conformer": "4", "shape": "H25-N1-N2-C3 83°; N1-N2-C3-N4 -26°; C8-C9-N10-C11 -62°; C9-N10-C11-N12 152°; C8-C9-C16-C17 -7°", "energy_above_the_lowest_kj_per_mol": 6.0}
{"conformer": "5", "shape": "H25-N1-N2-C3 -30°; N1-N2-C3-N4 -25°; C8-C9-N10-C11 157°; C9-N10-C11-N12 -16°; C8-C9-C16-C17 -147°", "energy_above_the_lowest_kj_per_mol": 6.6}

C#C/C(=C/C=C)C(=O)NC(C)=O

{"conformer": "1", "shape": "C3-C4-C5-C6 -180°; C2-C3-C7-O8 -179°; C3-C7-N9-C10 -180°; C7-N9-C10-C11 0°", "energy_above_the_lowest_kj_per_mol": 0.0}
{"conformer": "2", "shape": "C3-C4-C5-C6 177°; C2-C3-C7-O8 -53°; C3-C7-N9-C10 179°; C7-N9-C10-C11 -1°", "energy_above_the_lowest_kj_per_mol": 17.2}
{"conformer": "3", "shape": "C3-C4-C5-C6 -180°; C2-C3-C7-O8 178°; C3-C7-N9-C10 -179°; C7-N9-C10-C11 -179°", "energy_above_the_lowest_kj_per_mol": 21.9}
{"conformer": "4", "shape": "C3-C4-C5-C6 -178°; C2-C3-C7-O8 130°; C3-C7-N9-C10 -28°; C7-N9-C10-C11 -180°", "energy_above_the_lowest_kj_per_mol": 23.9}
{"conformer": "5", "shape": "C3-C4-C5-C6 -36°; C2-C3-C7-O8 -63°; C3-C7-N9-C10 177°; C7-N9-C10-C11 5°", "energy_above_the_lowest_kj_per_mol": 29.2}